Conformers, computed (gas phase, atoms numbered as in the SMILES, hydrogens last, machine-learned potential, ±0.1 kcal/mol)

N#C[C@H]1C=C[C@@H](S)C=C1

conformer  shape               relative energy (kcal/mol)
1          C5-C6-S7-H14 63°    0.00
2          C5-C6-S7-H14 -161°  1.94

N#C[C@H]1C=C[C@H](S)C=C1

conformer  shape              relative energy (kcal/mol)
1          C5-C6-S7-H14 -63°  0.00
2          C5-C6-S7-H14 74°   1.48

CCO[C@@H]1CCC[C@@H]1S

conformer  shape                                                    relative energy (kcal/mol)
1          C1-C2-O3-C4 179°; C2-O3-C4-C5 -86°; C7-C8-S9-H23 -69°    0.00
2          C1-C2-O3-C4 177°; C2-O3-C4-C5 -171°; C7-C8-S9-H23 -143°  0.03
3          C1-C2-O3-C4 177°; C2-O3-C4-C5 -174°; C7-C8-S9-H23 58°    0.75
4          C1-C2-O3-C4 -84°; C2-O3-C4-C5 -89°; C7-C8-S9-H23 -69°    1.02